Molecules relaxed and distorted: calculated positions (Å); atoms in the order of the SMILES, hydrogens last

CC(=O)CCC(=O)O/N=C/c1ccc(N)cc1:

Relaxed:
31
positions
C -2.477 2.623 -4.852
C -1.531 2.151 -3.784
O -0.512 1.548 -4.040
C -1.907 2.482 -2.352
C -1.347 1.471 -1.373
C -2.023 0.142 -1.582
O -2.907 -0.055 -2.368
O -1.614 -0.917 -0.827
N -0.592 -0.595 0.099
C -0.236 -1.665 0.703
C 0.800 -1.645 1.726
C 1.458 -0.469 2.105
C 2.436 -0.493 3.080
C 2.792 -1.695 3.706
N 3.736 -1.702 4.725
C 2.138 -2.869 3.330
C 1.155 -2.839 2.353
H -2.034 2.489 -5.834
H -3.394 2.038 -4.776
H -2.741 3.669 -4.693
H -2.991 2.555 -2.268
H -1.498 3.474 -2.138
H -1.488 1.780 -0.339
H -0.276 1.341 -1.517
H -0.708 -2.612 0.456
H 1.194 0.463 1.626
H 2.934 0.423 3.369
H 4.184 -2.588 4.887
H 4.394 -0.942 4.702
H 2.398 -3.805 3.808
H 0.658 -3.758 2.069

4.329 eV higher:
31
positions
C -2.474 2.645 -4.881
C -1.460 2.236 -3.879
O -0.432 1.669 -4.104
C -1.807 2.512 -2.242
C -1.286 1.499 -1.388
C -2.070 0.162 -1.647
O -2.960 -0.143 -2.390
O -1.584 -0.905 -0.803
N -0.586 -0.654 0.140
C -0.144 -1.716 0.632
C 0.679 -1.589 1.803
C 1.439 -0.390 2.178
C 2.424 -0.518 3.060
C 2.859 -1.667 3.689
N 3.757 -1.680 4.810
C 2.065 -2.962 3.320
C 1.145 -2.959 2.415
H -2.042 2.553 -5.772
H -3.329 2.020 -4.769
H -2.756 3.724 -4.702
H -3.153 2.543 -2.260
H -1.525 3.490 -2.079
H -1.481 1.826 -0.391
H -0.152 1.306 -1.505
H -0.689 -2.553 0.519
H 1.199 0.452 1.561
H 2.867 0.361 3.213
H 4.330 -2.602 4.728
H 4.333 -0.848 4.671
H 2.526 -3.844 3.922
H 0.713 -3.892 2.059

C[Si](C)(C)CCOC=O:

Relaxed:
23
positions
C 1.166 -1.513 -1.871
Si 0.211 -0.998 -0.353
C -1.612 -1.314 -0.603
C 0.820 -1.952 1.135
C 0.496 0.843 -0.081
C -0.186 1.393 1.151
O 0.090 2.802 1.340
C -0.661 3.633 0.617
O -1.533 3.316 -0.146
H 0.830 -0.962 -2.751
H 1.035 -2.576 -2.076
H 2.233 -1.325 -1.747
H -2.193 -1.047 0.282
H -1.999 -0.730 -1.439
H -1.800 -2.367 -0.815
H 1.875 -1.751 1.329
H 0.710 -3.026 0.979
H 0.260 -1.693 2.036
H 0.130 1.375 -0.962
H 1.571 1.027 -0.011
H -1.266 1.264 1.100
H 0.192 0.932 2.060
H -0.367 4.665 0.826

3.645 eV higher:
23
positions
C 1.155 -1.508 -1.889
Si 0.162 -1.041 -0.137
C -1.534 -1.170 -0.535
C 0.780 -2.002 1.180
C 0.547 0.906 -0.124
C -0.276 1.332 1.081
O -0.053 2.788 1.288
C -0.620 3.659 0.640
O -1.596 3.298 -0.151
H 0.789 -0.930 -2.687
H 1.146 -2.575 -2.099
H 2.116 -1.325 -1.555
H -2.264 -1.082 0.188
H -1.885 -0.721 -1.580
H -1.760 -2.303 -0.815
H 1.891 -1.738 1.319
H 0.758 -2.918 0.982
H 0.208 -1.646 2.058
H 0.169 1.422 -0.971
H 1.595 0.997 0.086
H -1.408 1.177 1.077
H 0.198 0.940 2.024
H -0.334 4.543 0.847

CN(C)/C=C\C(=O)OCCl:

2.728 eV higher:
20
positions
C 0.744 0.022 -1.758
N 1.505 0.693 -0.572
C 2.843 0.893 -0.760
C 1.035 0.979 0.678
C -0.225 0.730 1.204
C -1.187 -0.457 0.984
O -0.792 -1.394 0.343
O -2.461 -0.204 1.451
C -3.170 -1.246 1.221
Cl -4.142 -1.188 -0.369
H -0.269 0.135 -1.551
H 0.787 -1.047 -1.544
H 1.124 0.161 -2.668
H 3.323 1.453 0.024
H 3.027 1.304 -1.757
H 3.481 -0.232 -0.901
H 1.585 1.699 1.238
H -0.703 1.384 1.851
H -2.758 -2.245 1.215
H -4.052 -1.232 2.053

Relaxed:
20
positions
C 0.759 -0.083 -1.619
N 1.508 0.563 -0.562
C 2.916 0.780 -0.808
C 0.946 1.010 0.573
C -0.274 0.739 1.120
C -1.113 -0.400 0.832
O -0.825 -1.422 0.250
O -2.355 -0.229 1.411
C -3.244 -1.282 1.219
Cl -4.105 -1.131 -0.343
H -0.270 0.265 -1.594
H 0.751 -1.166 -1.524
H 1.210 0.202 -2.569
H 3.341 1.376 -0.004
H 3.060 1.302 -1.755
H 3.454 -0.169 -0.851
H 1.563 1.732 1.097
H -0.596 1.370 1.933
H -2.734 -2.238 1.199
H -3.994 -1.216 1.996

COc1ccc(CSSCS)cc1:

1.637 eV higher:
25
positions
C -2.336 -0.687 -2.796
O -2.088 0.485 -2.110
C -1.518 0.406 -0.850
C -1.291 1.514 -0.050
C -0.612 1.413 1.116
C -0.164 0.278 1.746
C 0.733 0.157 2.944
S 2.443 0.704 2.610
S 3.087 -0.578 1.253
C 2.560 0.309 -0.362
S 2.915 -0.839 -1.693
C -0.414 -0.976 0.883
C -1.106 -0.880 -0.317
H -2.866 -1.405 -2.279
H -1.281 -1.073 -3.073
H -2.836 -0.274 -3.690
H -1.646 2.416 -0.524
H -0.453 2.419 1.779
H 0.756 -0.857 3.321
H 0.213 0.840 3.683
H 1.585 0.642 -0.350
H 3.253 1.166 -0.487
H 1.849 -1.625 -1.441
H -0.034 -1.904 1.321
H -1.096 -1.768 -0.869

Relaxed:
25
positions
C -2.276 -0.640 -2.790
O -2.099 0.514 -1.989
C -1.460 0.346 -0.804
C -1.266 1.509 -0.050
C -0.612 1.444 1.165
C -0.137 0.226 1.665
C 0.678 0.174 2.914
S 2.412 0.718 2.647
S 3.061 -0.561 1.209
C 2.620 0.306 -0.330
S 2.903 -0.801 -1.721
C -0.355 -0.923 0.917
C -1.010 -0.876 -0.316
H -2.902 -1.376 -2.285
H -1.316 -1.091 -3.046
H -2.770 -0.302 -3.694
H -1.631 2.446 -0.444
H -0.445 2.353 1.729
H 0.704 -0.829 3.334
H 0.309 0.864 3.673
H 1.584 0.630 -0.294
H 3.276 1.161 -0.469
H 1.892 -1.629 -1.436
H 0.005 -1.874 1.286
H -1.161 -1.789 -0.870

C=C[C@H](O/C=C\[SiH3])C(N)=O:

Relaxed:
21
positions
C 1.080 1.918 -1.010
C -0.224 1.778 -1.235
C -1.075 0.721 -0.592
O -0.329 -0.133 0.261
C -0.117 0.321 1.528
C 0.749 -0.303 2.329
Si 1.739 -1.752 1.735
C -1.765 -0.108 -1.673
N -1.510 -1.430 -1.646
O -2.488 0.441 -2.482
H 1.640 2.694 -1.511
H 1.614 1.265 -0.336
H -0.754 2.423 -1.922
H -1.882 1.191 -0.021
H -0.706 1.188 1.808
H 0.842 0.086 3.333
H 2.614 -1.361 0.610
H 2.574 -2.263 2.838
H 0.856 -2.840 1.265
H -0.914 -1.820 -0.941
H -1.943 -2.015 -2.337

1.387 eV higher:
21
positions
C 1.080 1.918 -1.010
C -0.224 1.778 -1.235
C -1.075 0.721 -0.592
O -0.329 -0.133 0.261
C -0.117 0.321 1.528
C 0.749 -0.303 2.329
Si 1.739 -1.752 1.735
C -1.765 -0.108 -1.673
N -1.629 -1.352 -1.787
O -2.488 0.441 -2.482
H 1.640 2.694 -1.511
H 1.614 1.265 -0.336
H -0.754 2.423 -1.922
H -1.882 1.191 -0.021
H -0.706 1.188 1.808
H 0.842 0.086 3.333
H 2.614 -1.361 0.610
H 2.574 -2.263 2.838
H 0.856 -2.840 1.265
H -0.914 -1.820 -0.941
H -1.943 -2.015 -2.337

O=CC1=CCC[C@H]1CC(=O)O:

0.363 eV higher:
21
positions
O -3.056 0.303 0.272
C -2.440 0.754 -0.669
C -1.016 0.440 -0.948
C -0.407 0.818 -2.039
C 1.026 0.280 -2.120
C 1.270 -0.201 -0.705
C -0.111 -0.372 -0.039
C -0.199 0.015 1.428
C 0.649 -0.882 2.331
O 1.095 -1.965 1.964
O 0.803 -0.366 3.549
H -2.907 1.391 -1.481
H -0.812 1.367 -2.865
H 1.751 1.043 -2.475
H 1.053 -0.546 -2.799
H 1.772 0.586 -0.108
H 1.866 -1.104 -0.620
H -0.475 -1.495 -0.150
H -1.262 -0.090 1.789
H 0.097 1.029 1.584
H 1.279 -1.009 4.048

Relaxed:
21
positions
O -3.069 0.330 0.248
C -2.429 0.744 -0.696
C -1.018 0.441 -0.934
C -0.380 0.810 -2.056
C 1.017 0.272 -2.106
C 1.258 -0.199 -0.661
C -0.140 -0.399 -0.038
C -0.211 -0.004 1.429
C 0.637 -0.889 2.296
O 1.137 -1.932 1.966
O 0.770 -0.384 3.540
H -2.903 1.389 -1.458
H -0.839 1.379 -2.855
H 1.745 1.010 -2.440
H 1.061 -0.559 -2.816
H 1.773 0.592 -0.111
H 1.869 -1.095 -0.595
H -0.444 -1.447 -0.119
H -1.236 -0.069 1.797
H 0.108 1.031 1.574
H 1.293 -1.025 4.037